**Addition of bromine to the C=C bond with BrBr by substituent, calculated (isolated molecules, 298.15 K, ±0.7 kcal/mol)**

| substituent | molecule | product | reaction enthalpy (kcal/mol) |
| --- | --- | --- | --- |
| hydroxymethyl | OCC1=CC(c2ccc(Cl)cc2)C1 | OCC1(Br)CC(c2ccc(Cl)cc2)C1Br | -36.5 |
| H | Clc1ccc(C2C=CC2)cc1 | Clc1ccc(C2CC(Br)C2Br)cc1 | -35.0 |
| fluoromethyl | FCC1=CC(c2ccc(Cl)cc2)C1 | FCC1(Br)CC(c2ccc(Cl)cc2)C1Br | -34.8 |
| methylsulfonyl | CS(=O)(=O)C1=CC(c2ccc(Cl)cc2)C1 | CS(=O)(=O)C1(Br)CC(c2ccc(Cl)cc2)C1Br | -34.4 |
| difluoromethyl | FC(F)C1=CC(c2ccc(Cl)cc2)C1 | FC(F)C1(Br)CC(c2ccc(Cl)cc2)C1Br | -33.1 |
| dimethylamino | CN(C)C1=CC(c2ccc(Cl)cc2)C1 | CN(C)C1(Br)CC(c2ccc(Cl)cc2)C1Br | -33.1 |
| phenyl | Clc1ccc(C2C=C(c3ccccc3)C2)cc1 | Clc1ccc(C2CC(Br)(c3ccccc3)C2Br)cc1 | -29.0 |
| 2-thienyl | Clc1ccc(C2C=C(c3cccs3)C2)cc1 | Clc1ccc(C2CC(Br)(c3cccs3)C2Br)cc1 | -27.8 |